## Enthalpies of isomers (computed, isolated molecules, 298.15 K)

### C13H12N2O (±3 kJ/mol)

isomer: enthalpy above the lowest of these (kJ/mol)
CC(=O)Nc1cccc(-c2ccccc2)n1: 0.0
NC(=O)c1cccc(Cc2ccccc2)n1: 0.9
NC(=O)c1ccc(Cc2ccccc2)nc1: 22.3
NC(=O)c1cnccc1Cc1ccccc1: 28.1
CC(=O)Nc1ccncc1-c1ccccc1: 29.8
NC(=O)c1ccncc1Cc1ccccc1: 31.2
CC(=O)Nc1cncc(-c2ccccc2)c1: 34.1
CC(=O)Nc1cnccc1-c1ccccc1: 40.9

### C8H14O (±0.8 kJ/mol)

C=C[C@@H]1CO[C@H](CC)C1: 0.0
C=C[C@@H]1CO[C@@H](CC)C1: 0.3